Calculated positions (Å), relaxed molecules. Atoms in the order of the SMILES, hydrogens last

# C=C/C=C/C[N+](=O)[O-]

atom x y z
C1 2.366 1.698 -1.094
C2 1.299 0.902 -1.226
C3 0.685 0.209 -0.108
C4 -0.386 -0.585 -0.227
C5 -0.991 -1.291 0.938
N6 -2.378 -0.765 1.182
O7 -2.564 -0.103 2.189
O8 -3.218 -1.028 0.337
H9 2.826 1.857 -0.129
H10 2.796 2.208 -1.943
H11 0.848 0.757 -2.201
H12 1.135 0.356 0.869
H13 -0.857 -0.737 -1.189
H14 -1.123 -2.354 0.748
H15 -0.436 -1.123 1.854

Double bonds: C1=C2, C3=C4, N6=O7

# C=CCc1ccc(C(C)(C)C)[nH]1

atom x y z
C1 2.884 -1.824 -2.335
C2 2.767 -1.812 -1.008
C3 3.024 -0.605 -0.153
C4 1.786 -0.151 0.550
C5 1.557 0.228 1.849
C6 0.185 0.598 1.953
C7 -0.392 0.430 0.716
C8 -1.800 0.634 0.231
C9 -2.379 -0.695 -0.270
C10 -2.663 1.152 1.376
C11 -1.818 1.656 -0.911
N12 0.598 -0.021 -0.125
H13 3.210 -0.943 -2.875
H14 2.673 -2.713 -2.912
H15 2.436 -2.705 -0.491
H16 3.430 0.195 -0.777
H17 3.774 -0.834 0.606
H18 2.295 0.243 2.634
H19 -0.321 0.941 2.840
H20 -1.791 -1.102 -1.094
H21 -2.392 -1.433 0.531
H22 -3.400 -0.551 -0.628
H23 -3.687 1.297 1.030
H24 -2.290 2.108 1.745
H25 -2.680 0.446 2.205
H26 -1.232 1.313 -1.765
H27 -1.407 2.609 -0.581
H28 -2.842 1.818 -1.254
H29 0.473 -0.279 -1.087

Double bond: C1=C2
Aromatic bonds: C4:C5, C4:N12, C5:C6, C6:C7, C7:N12

# CO[C@H]1C(=O)N[C@H]1C#N

atom x y z
C1 -0.949 1.649 1.269
O2 -0.086 0.532 1.087
C3 -0.472 -0.241 0.008
C4 -0.091 0.275 -1.405
O5 -0.325 1.248 -2.061
N6 0.660 -0.854 -1.633
C7 0.503 -1.418 -0.297
C8 1.723 -1.430 0.511
N9 2.702 -1.483 1.122
H10 -0.581 2.184 2.137
H11 -0.933 2.299 0.395
H12 -1.973 1.312 1.452
H13 -1.517 -0.563 0.075
H14 1.288 -1.103 -2.380
H15 0.050 -2.407 -0.280

Double bond: C4=O5
Triple bond: C8#N9

# CO[C@](O)(C[C@@H]1CO1)c1ccc(N)cc1

atom x y z
C1 -1.194 1.328 -2.114
O2 -0.637 1.670 -0.855
C3 -0.688 0.629 0.104
O4 -1.999 0.176 0.300
C5 -0.138 1.258 1.386
C6 -0.875 2.511 1.764
C7 -1.373 2.723 3.121
O8 -2.274 2.337 2.078
C9 0.156 -0.554 -0.327
C10 -0.279 -1.866 -0.178
C11 0.530 -2.932 -0.555
C12 1.799 -2.707 -1.088
N13 2.590 -3.772 -1.525
C14 2.238 -1.389 -1.240
C15 1.425 -0.332 -0.862
H16 -0.664 0.487 -2.565
H17 -2.248 1.074 -2.017
H18 -1.082 2.205 -2.744
H19 -2.444 0.814 0.870
H20 0.916 1.496 1.238
H21 -0.212 0.515 2.180
H22 -0.692 3.377 1.143
H23 -1.194 1.963 3.871
H24 -1.523 3.730 3.487
H25 -1.261 -2.052 0.228
H26 0.172 -3.946 -0.441
H27 3.578 -3.581 -1.525
H28 2.388 -4.648 -1.071
H29 3.215 -1.197 -1.663
H30 1.771 0.684 -1.000

Aromatic bonds: C9:C10, C9:C15, C10:C11, C11:C12, C12:C14, C14:C15

# CC[C@H](O)/C=C\S

atom x y z
C1 1.535 -1.389 -1.382
C2 0.791 -0.099 -1.066
C3 -0.334 -0.305 -0.066
O4 -1.259 -1.211 -0.666
C5 -1.019 0.981 0.270
C6 -0.985 1.593 1.458
S7 -0.056 1.002 2.832
H8 2.324 -1.211 -2.111
H9 1.995 -1.799 -0.483
H10 0.856 -2.136 -1.785
H11 0.361 0.325 -1.975
H12 1.476 0.644 -0.654
H13 0.079 -0.753 0.845
H14 -1.984 -1.342 -0.051
H15 -1.581 1.445 -0.532
H16 -1.502 2.528 1.611
H17 -0.698 1.724 3.753

Double bond: C5=C6

# NC/C(O)=C/C(=O)CCCO

atom x y z
N1 -0.073 -3.030 3.346
C2 -0.520 -1.677 3.037
C3 0.154 -1.065 1.846
O4 1.472 -0.972 1.980
C5 -0.502 -0.659 0.726
C6 0.221 -0.095 -0.393
O7 1.452 0.042 -0.366
C8 -0.571 0.298 -1.618
C9 0.226 1.117 -2.618
C10 0.472 2.536 -2.136
O11 -0.740 3.250 -1.915
H12 -0.254 -3.640 2.558
H13 0.929 -3.029 3.487
H14 -1.596 -1.684 2.875
H15 -0.319 -1.046 3.904
H16 1.802 -0.570 1.135
H17 -1.575 -0.757 0.676
H18 -1.461 0.842 -1.296
H19 -0.925 -0.635 -2.067
H20 1.187 0.638 -2.808
H21 -0.315 1.153 -3.568
H22 1.107 3.070 -2.846
H23 0.986 2.522 -1.177
H24 -1.159 3.394 -2.765

Double bonds: C3=C5, C6=O7

# O=CC[C@H](O)C[C@@H]1CO1

atom x y z
O1 2.838 1.912 0.339
C2 1.671 2.232 0.402
C3 0.529 1.325 0.054
C4 0.972 -0.093 -0.272
O5 1.839 -0.107 -1.392
C6 -0.199 -0.996 -0.618
C7 -1.113 -1.243 0.542
C8 -2.547 -1.448 0.361
O9 -2.049 -0.200 0.856
H10 1.398 3.249 0.728
H11 -0.188 1.343 0.878
H12 0.008 1.762 -0.804
H13 1.492 -0.504 0.602
H14 2.618 0.396 -1.134
H15 -0.762 -0.558 -1.444
H16 0.208 -1.949 -0.963
H17 -0.656 -1.682 1.423
H18 -2.959 -1.406 -0.640
H19 -3.102 -2.033 1.081

Double bond: O1=C2

# C/C(=C\c1ccc(N)cc1)C(F)F

atom x y z
C1 -0.778 1.990 -1.642
C2 -1.460 1.714 -0.337
C3 -1.138 0.773 0.563
C4 -0.082 -0.240 0.480
C5 0.312 -0.846 -0.717
C6 1.309 -1.809 -0.740
C7 1.947 -2.204 0.438
N8 2.993 -3.124 0.406
C9 1.549 -1.618 1.642
C10 0.545 -0.664 1.656
C11 -2.608 2.607 -0.009
F12 -3.562 2.531 -0.983
F13 -2.214 3.913 0.023
H14 -0.775 3.060 -1.838
H15 -1.299 1.509 -2.471
H16 0.250 1.635 -1.630
H17 -1.707 0.762 1.489
H18 -0.185 -0.586 -1.639
H19 1.592 -2.267 -1.679
H20 3.131 -3.629 1.266
H21 2.982 -3.742 -0.388
H22 2.028 -1.915 2.566
H23 0.246 -0.227 2.601
H24 -3.078 2.375 0.945

Double bond: C2=C3
Aromatic bonds: C4:C5, C4:C10, C5:C6, C6:C7, C7:C9, C9:C10